Calculated positions (Å) and forces (eV/Å, ±0.009), distorted molecules. Atoms in the order of the SMILES, hydrogens last

## N#CCCC(=O)[C@H](O)c1ccc(F)cc1

Energy above the relaxed shape: 5.757 eV

{"atoms": ["N", "C", "C", "C", "C", "O", "C", "O", "C", "C", "C", "C", "F", "C", "C", "H", "H", "H", "H", "H", "H", "H", "H", "H", "H"],
 "positions": [[-3.791, 1.287, 2.905], [-3.447, 0.535, 2.22], [-2.881, -0.586, 1.374], [-1.78, -0.069, 0.53], [-1.067, -1.155, -0.487], [-1.378, -2.335, -0.265], [-0.172, -0.844, -1.465], [0.214, -2.092, -2.379], [0.927, -0.056, -0.902], [1.165, 1.35, -0.966], [2.026, 2.237, -0.355], [3.206, 1.426, 0.245], [3.962, 2.226, 0.999], [2.98, 0.039, 0.206], [1.957, -0.604, -0.291], [-3.72, -1.136, 0.753], [-2.362, -1.298, 2.013], [-0.858, 0.307, 1.004], [-2.158, 0.61, -0.32], [-0.566, -0.095, -2.137], [-0.265, -2.698, -1.692], [0.263, 1.753, -1.589], [2.051, 3.203, -0.291], [3.913, -0.306, 0.912], [1.924, -1.79, -0.186]],
 "forces": [[-4.062, 8.823, 7.744], [4.541, -10.167, -8.474], [-1.383, -0.577, 0.01], [2.099, 0.548, -5.316], [-5.683, -3.194, 6.2], [0.522, 0.824, -0.578], [3.298, 1.136, -6.152], [-1.992, 1.684, 4.625], [2.401, 2.638, -0.065], [-5.625, 1.942, -2.748], [3.622, -9.553, 0.634], [-6.731, 2.78, -2.007], [1.097, -1.573, -0.001], [8.831, 3.501, 5.411], [-0.773, -7.957, 0.475], [1.745, 1.207, 1.348], [-0.766, -0.28, 0.402], [-0.963, 0.546, 0.316], [0.545, -0.031, 1.778], [-0.906, -0.128, -0.617], [1.114, 0.32, -1.983], [1.612, 0.31, 1.122], [-0.36, 5.414, -0.157], [-2.527, -0.71, -1.904], [0.344, 2.497, -0.062]]}

## NC(=O)CC(O)(O)C(=O)O

Energy above the relaxed shape: 0.681 eV

{"atoms": ["N", "C", "O", "C", "C", "O", "O", "C", "O", "O", "H", "H", "H", "H", "H", "H", "H"],
 "positions": [[1.528, 0.421, -2.135], [0.537, -0.104, -1.394], [-0.531, -0.304, -1.988], [0.786, -0.522, -0.03], [-0.198, 0.198, 0.962], [0.373, 0.038, 2.227], [-0.328, 1.425, 0.535], [-1.614, -0.517, 1.051], [-2.07, -0.791, 2.082], [-2.181, -0.869, -0.087], [1.385, 0.777, -3.067], [2.395, 0.686, -1.662], [0.744, -1.553, 0.064], [1.727, -0.194, 0.318], [-0.42, -0.202, 2.773], [-0.759, 1.956, 1.271], [-1.619, -0.585, -0.849]],
 "forces": [[1.852, 0.555, 1.239], [-0.777, 0.019, -3.538], [-0.275, 0.01, 0.759], [-0.865, 2.108, 1.509], [0.213, -4.837, 0.365], [-1.127, 0.31, 0.416], [-0.945, 4.774, 0.758], [2.154, 0.207, -4.002], [-1.67, -0.61, 4.172], [-0.157, 0.359, 0.164], [-0.361, -0.229, 0.252], [-0.616, -0.169, -0.504], [-0.294, -1.968, 0.162], [1.173, 0.29, 0.265], [0.895, 0.093, -0.12], [0.778, -0.779, -1.498], [0.022, -0.132, -0.397]]}